Reaction thermochemistry, computed (gas phase, 298.15 K, from a machine-learned potential, ±3 kJ/mol)

reaction,heat of reaction (kJ/mol),Gibbs energy of reaction (kJ/mol)
Nc1ccc(C(O)CC(=O)O)cc1 ⇌ Nc1ccc(C=CC(=O)O)cc1 + O,27.7,-20.3
C=CC(=O)O + Cc1ccc(N)cc1 ⇌ Nc1ccc(C=CC(=O)O)cc1 + C,-41.5,-29.8
CO + CSc1cc(C)[nH]n1 ⇌ CSc1cc(CO)[nH]n1 + C,-18.6,-8.1
CSc1cc(C=O)[nH]n1 + [H][H] ⇌ CSc1cc(CO)[nH]n1,-61.2,-26.6
CSC(=O)C(Cl)c1ccc(C)cc1 + Cl ⇌ CSC(=O)Cc1ccc(C)cc1 + ClCl,107.9,104.8
Cc1ccc(CC(=O)S(C)=O)cc1 + O ⇌ CSC(=O)Cc1ccc(C)cc1 + OO,177.1,169.4
COc1cc(Cl)oc1C(C)C ⇌ COc1cc(Cl)oc1C1CC1 + [H][H],157.0,123.7
ClCOc1cc(Cl)oc1C1CC1 + Cl ⇌ COc1cc(Cl)oc1C1CC1 + ClCl,130.7,126.1
CSCS(=O)(=O)NC(Cl)SC + Cl ⇌ CSCNS(=O)(=O)CSC + ClCl,113.0,110.8
CSCNS(=O)(=O)C(Cl)SC + Cl ⇌ CSCNS(=O)(=O)CSC + ClCl,93.7,91.2
O=C(C=CCCc1ccccc1)CCCCl + Cl ⇌ CCCC(=O)C=CCCc1ccccc1 + ClCl,125.8,120.3
CCCC(O)C=CCCc1ccccc1 ⇌ CCCC(=O)C=CCCc1ccccc1 + [H][H],48.7,12.0
FC(F)C1(Cl)CCCS1 + Cl ⇌ FC(F)C1CCCS1 + ClCl,114.2,110.5
CC1CCCS1 + FCF ⇌ FC(F)C1CCCS1 + C,-34.7,-27.3
CCc1ccc2nc(C(O)O)[nH]c2c1 ⇌ CCc1ccc2nc(C=O)[nH]c2c1 + O,19.3,-27.4
CCc1cc2[nH]c(C=O)nc2cc1Cl + Cl ⇌ CCc1ccc2nc(C=O)[nH]c2c1 + ClCl,120.6,117.2
S=C(CCCCBr)c1cccs1 ⇌ C=CCCC(=S)c1cccs1 + Br,69.6,24.1
OCCCCC(=S)c1cccs1 ⇌ C=CCCC(=S)c1cccs1 + O,37.8,-11.3
CSc1ccc(Cl)c2ccc(S)cc12 + Cl ⇌ CSc1cccc2ccc(S)cc12 + ClCl,121.6,119.4
CS(=O)c1cccc2ccc(S)cc12 + O ⇌ CSc1cccc2ccc(S)cc12 + OO,212.5,205.2
CC(=O)Nc1cccc(C(Cl)CCS)c1 ⇌ CC(=O)Nc1cccc(C=CCS)c1 + Cl,54.6,5.2
CC(=O)O + Nc1cccc(C=CCS)c1 ⇌ CC(=O)Nc1cccc(C=CCS)c1 + O,-5.5,0.7